## Enthalpies of homolysis (computed, gas phase, 298.15 K, ±2 kJ/mol)

### O=C(O)CC(=O)[SiH3]

{"bond": "C-C", "radicals_formed": "[CH2]C(=O)O + O=[C][SiH3]", "enthalpy_of_homolysis_kj_per_mol": 294.3}
{"bond": "C-Si", "radicals_formed": "O=[C]CC(=O)O + [SiH3]", "enthalpy_of_homolysis_kj_per_mol": 304.3}
{"bond": "C-C", "radicals_formed": "O=[C]O + [CH2]C(=O)[SiH3]", "enthalpy_of_homolysis_kj_per_mol": 354.5}
{"bond": "Si-H", "radicals_formed": "O=C(O)CC(=O)[SiH2] + [H]", "enthalpy_of_homolysis_kj_per_mol": 374.2}
{"bond": "C-H", "radicals_formed": "O=C(O)[CH]C(=O)[SiH3] + [H]", "enthalpy_of_homolysis_kj_per_mol": 380.9}
{"bond": "C-O", "radicals_formed": "O=[C]CC(=O)[SiH3] + [OH]", "enthalpy_of_homolysis_kj_per_mol": 458.9}
{"bond": "O-H", "radicals_formed": "[O]C(=O)CC(=O)[SiH3] + [H]", "enthalpy_of_homolysis_kj_per_mol": 466.9}

### C#CCCc1cccc(CO)c1

{"bond": "C-C", "radicals_formed": "C#C[CH2] + [CH2]c1cccc(CO)c1", "enthalpy_of_homolysis_kj_per_mol": 279.0}
{"bond": "C-O", "radicals_formed": "C#CCCc1cccc([CH2])c1 + [OH]", "enthalpy_of_homolysis_kj_per_mol": 340.0}
{"bond": "C-H", "radicals_formed": "C#CCCc1cccc([CH]O)c1 + [H]", "enthalpy_of_homolysis_kj_per_mol": 347.7}
{"bond": "C-H", "radicals_formed": "C#CC[CH]c1cccc(CO)c1 + [H]", "enthalpy_of_homolysis_kj_per_mol": 371.8}
{"bond": "C-H", "radicals_formed": "C#C[CH]Cc1cccc(CO)c1 + [H]", "enthalpy_of_homolysis_kj_per_mol": 373.9}
{"bond": "C-C", "radicals_formed": "C#CCCc1c[c]ccc1 + [CH2]O", "enthalpy_of_homolysis_kj_per_mol": 414.3}
{"bond": "C-C", "radicals_formed": "C#CC[CH2] + OCc1c[c]ccc1", "enthalpy_of_homolysis_kj_per_mol": 433.3}
{"bond": "O-H", "radicals_formed": "C#CCCc1cccc(C[O])c1 + [H]", "enthalpy_of_homolysis_kj_per_mol": 439.3}
{"bond": "C-H", "radicals_formed": "C#CCCc1c[c]cc(CO)c1 + [H]", "enthalpy_of_homolysis_kj_per_mol": 470.8}
{"bond": "C-H", "radicals_formed": "C#CCCc1[c]ccc(CO)c1 + [H]", "enthalpy_of_homolysis_kj_per_mol": 471.4}
{"bond": "C-H", "radicals_formed": "C#CCCc1cc[c]c(CO)c1 + [H]", "enthalpy_of_homolysis_kj_per_mol": 472.4}
{"bond": "C-H", "radicals_formed": "C#CCCc1[c]c(CO)ccc1 + [H]", "enthalpy_of_homolysis_kj_per_mol": 473.6}
{"bond": "C-C", "radicals_formed": "[C]#C + [CH2]Cc1cccc(CO)c1", "enthalpy_of_homolysis_kj_per_mol": 525.1}
{"bond": "C-H", "radicals_formed": "[C]#CCCc1cccc(CO)c1 + [H]", "enthalpy_of_homolysis_kj_per_mol": 557.6}